Conformers of Cc1ccc([Si](C)(C)C)cc1NC(=O)N(C)c1nnon1 (computed, gas phase, atoms numbered as in the SMILES, hydrogens last, machine-learned potential, ±0.1 kcal/mol)

conformer	shape	energy above the lowest (kcal/mol)
1	C4-C5-Si6-C7 6°; C10-C11-N12-C13 -2°; C11-N12-C13-O14 -1°; N12-C13-N15-C16 -180°; C13-N15-C17-N18 -177°; hydrogen bond N12-H···N21 1.88 Å	0.00
2	C4-C5-Si6-C7 -150°; C10-C11-N12-C13 -12°; C11-N12-C13-O14 1°; N12-C13-N15-C16 180°; C13-N15-C17-N18 -4°; hydrogen bond N12-H···N18 1.90 Å	0.50
3	C4-C5-Si6-C7 -65°; C10-C11-N12-C13 -118°; C11-N12-C13-O14 -4°; N12-C13-N15-C16 178°; C13-N15-C17-N18 178°; hydrogen bond N12-H···N21 1.91 Å	1.28
4	C4-C5-Si6-C7 173°; C10-C11-N12-C13 -119°; C11-N12-C13-O14 -6°; N12-C13-N15-C16 176°; C13-N15-C17-N18 -5°; hydrogen bond N12-H···N18 1.93 Å	1.51